Bond lengths and angles, computed (gas phase, atoms numbered as in the SMILES, hydrogens last)

**COc1ccc([C@H](N)CCC(=O)O)cc1**

| bond | length (Å) |
| --- | --- |
| C1-O2 | 1.413 |
| O2-C3 | 1.360 |
| C3:C4 | 1.398 |
| C4:C5 | 1.382 |
| C5:C6 | 1.400 |
| C6-C7 | 1.508 |
| C7-N8 | 1.465 |
| C7-C9 | 1.530 |
| C9-C10 | 1.518 |
| C10-C11 | 1.503 |
| C11=O12 | 1.204 |
| C11-O13 | 1.350 |
| C6:C14 | 1.387 |
| C14:C15 | 1.397 |
| C15:C3 | 1.390 |
| C1-H16 | 1.085 |
| C1-H17 | 1.091 |
| C1-H18 | 1.091 |
| C4-H19 | 1.081 |
| C5-H20 | 1.081 |
| C7-H21 | 1.095 |
| N8-H22 | 1.012 |
| N8-H23 | 1.013 |
| C9-H24 | 1.091 |
| C9-H25 | 1.092 |
| C10-H26 | 1.091 |
| C10-H27 | 1.091 |
| O13-H28 | 0.965 |
| C14-H29 | 1.083 |
| C15-H30 | 1.079 |

| angle | value (degrees) |
| --- | --- |
| C1-O2-C3 | 116.8 |
| O2-C3-C4 | 115.7 |
| O2-C3-C15 | 124.5 |
| C4-C3-C15 | 119.8 |
| C3-C4-C5 | 120.2 |
| C4-C5-C6 | 120.9 |
| C5-C6-C7 | 120.9 |
| C5-C6-C14 | 118.2 |
| C7-C6-C14 | 120.9 |
| C6-C7-N8 | 109.7 |
| C6-C7-C9 | 111.6 |
| N8-C7-C9 | 107.4 |
| C7-C9-C10 | 113.9 |
| C9-C10-C11 | 113.3 |

**COc1ccc([C@H](N)CCF)cc1**

| bond | length (Å) |
| --- | --- |
| C1-O2 | 1.413 |
| O2-C3 | 1.361 |
| C3:C4 | 1.395 |
| C4:C5 | 1.385 |
| C5:C6 | 1.397 |
| C6-C7 | 1.509 |
| C7-N8 | 1.465 |
| C7-C9 | 1.529 |
| C9-C10 | 1.507 |
| C10-F11 | 1.395 |
| C6:C12 | 1.390 |
| C12:C13 | 1.394 |
| C13:C3 | 1.393 |
| C1-H14 | 1.091 |
| C1-H15 | 1.091 |
| C1-H16 | 1.085 |
| C4-H17 | 1.080 |
| C5-H18 | 1.083 |
| C7-H19 | 1.095 |
| N8-H20 | 1.012 |
| N8-H21 | 1.012 |
| C9-H22 | 1.093 |
| C9-H23 | 1.093 |
| C10-H24 | 1.089 |
| C10-H25 | 1.089 |
| C12-H26 | 1.081 |
| C13-H27 | 1.079 |

| angle | value (degrees) |
| --- | --- |
| C1-O2-C3 | 116.8 |
| O2-C3-C4 | 115.8 |
| O2-C3-C13 | 124.4 |
| C4-C3-C13 | 119.7 |
| C3-C4-C5 | 119.9 |
| C4-C5-C6 | 121.2 |
| C5-C6-C7 | 120.6 |
| C5-C6-C12 | 118.3 |
| C7-C6-C12 | 121.1 |
| C6-C7-N8 | 109.9 |
| C6-C7-C9 | 111.5 |
| N8-C7-C9 | 107.6 |
| C7-C9-C10 | 113.7 |
| C9-C10-F11 | 109.8 |

**COc1ccc([C@H](N)COC(F)(F)F)cc1**

| bond | length (Å) |
| --- | --- |
| C1-O2 | 1.414 |
| O2-C3 | 1.359 |
| C3:C4 | 1.396 |
| C4:C5 | 1.383 |
| C5:C6 | 1.397 |
| C6-C7 | 1.509 |
| C7-N8 | 1.458 |
| C7-C9 | 1.514 |
| C9-O10 | 1.443 |
| O10-C11 | 1.336 |
| C11-F12 | 1.338 |
| C11-F13 | 1.322 |
| C11-F14 | 1.339 |
| C6:C15 | 1.389 |
| C15:C16 | 1.394 |
| C16:C3 | 1.392 |
| C1-H17 | 1.085 |
| C1-H18 | 1.091 |
| C1-H19 | 1.091 |
| C4-H20 | 1.080 |
| C5-H21 | 1.083 |
| C7-H22 | 1.097 |
| N8-H23 | 1.011 |
| N8-H24 | 1.012 |
| C9-H25 | 1.089 |
| C9-H26 | 1.089 |
| C15-H27 | 1.081 |
| C16-H28 | 1.079 |

| angle | value (degrees) |
| --- | --- |
| C1-O2-C3 | 116.9 |
| O2-C3-C4 | 115.7 |
| O2-C3-C16 | 124.5 |
| C4-C3-C16 | 119.8 |
| C3-C4-C5 | 119.9 |
| C4-C5-C6 | 121.1 |
| C5-C6-C7 | 120.2 |
| C5-C6-C15 | 118.5 |
| C7-C6-C15 | 121.3 |
| C6-C7-N8 | 111.2 |
| C6-C7-C9 | 108.7 |
| N8-C7-C9 | 108.3 |
| C7-C9-O10 | 106.9 |
| C9-O10-C11 | 115.1 |

**COc1ccc([C@H](N)CP(C)C)cc1**

| bond | length (Å) |
| --- | --- |
| C1-O2 | 1.413 |
| O2-C3 | 1.360 |
| C3:C4 | 1.395 |
| C4:C5 | 1.386 |
| C5:C6 | 1.396 |
| C6-C7 | 1.509 |
| C7-N8 | 1.465 |
| C7-C9 | 1.530 |
| C9-P10 | 1.850 |
| P10-C11 | 1.839 |
| P10-C12 | 1.838 |
| C6:C13 | 1.390 |
| C13:C14 | 1.393 |
| C14:C3 | 1.393 |
| C1-H15 | 1.092 |
| C1-H16 | 1.091 |
| C1-H17 | 1.085 |
| C4-H18 | 1.081 |
| C5-H19 | 1.082 |
| C7-H20 | 1.097 |
| N8-H21 | 1.012 |
| N8-H22 | 1.012 |
| C9-H23 | 1.095 |
| C9-H24 | 1.094 |
| C11-H25 | 1.092 |
| C11-H26 | 1.090 |
| C11-H27 | 1.089 |
| C12-H28 | 1.090 |
| C12-H29 | 1.092 |
| C12-H30 | 1.089 |
| C13-H31 | 1.082 |
| C14-H32 | 1.079 |

| angle | value (degrees) |
| --- | --- |
| C1-O2-C3 | 116.9 |
| O2-C3-C4 | 115.8 |
| O2-C3-C14 | 124.4 |
| C4-C3-C14 | 119.7 |
| C3-C4-C5 | 119.9 |
| C4-C5-C6 | 121.1 |
| C5-C6-C7 | 120.6 |
| C5-C6-C13 | 118.3 |
| C7-C6-C13 | 120.9 |
| C6-C7-N8 | 109.7 |
| C6-C7-C9 | 111.5 |
| N8-C7-C9 | 108.2 |
| C7-C9-P10 | 114.4 |
| C9-P10-C11 | 97.7 |

**COc1ccc([C@H](N)C[N+](=O)[O-])cc1**

| bond | length (Å) |
| --- | --- |
| C1-O2 | 1.415 |
| O2-C3 | 1.358 |
| C3:C4 | 1.392 |
| C4:C5 | 1.395 |
| C5:C6 | 1.388 |
| C6-C7 | 1.512 |
| C7-N8 | 1.455 |
| C7-C9 | 1.529 |
| C9-N10 | 1.493 |
| N10=O11 | 1.221 |
| N10-O12 | 1.225 |
| C6:C13 | 1.397 |
| C13:C14 | 1.383 |
| C14:C3 | 1.397 |
| C1-H15 | 1.091 |
| C1-H16 | 1.085 |
| C1-H17 | 1.091 |
| C4-H18 | 1.079 |
| C5-H19 | 1.081 |
| C7-H20 | 1.098 |
| N8-H21 | 1.011 |
| N8-H22 | 1.012 |
| C9-H23 | 1.084 |
| C9-H24 | 1.086 |
| C13-H25 | 1.083 |
| C14-H26 | 1.080 |

| angle | value (degrees) |
| --- | --- |
| C1-O2-C3 | 116.9 |
| O2-C3-C4 | 124.5 |
| O2-C3-C14 | 115.7 |
| C4-C3-C14 | 119.8 |
| C3-C4-C5 | 119.6 |
| C4-C5-C6 | 121.1 |
| C5-C6-C7 | 121.5 |
| C5-C6-C13 | 118.6 |
| C7-C6-C13 | 119.9 |
| C6-C7-N8 | 111.0 |
| C6-C7-C9 | 108.2 |
| N8-C7-C9 | 109.1 |
| C7-C9-N10 | 109.8 |
| C9-N10-O11 | 117.5 |

**COc1ccc(C[C@H](N)[Si](C)(C)C)cc1**

| bond | length (Å) |
| --- | --- |
| C1-O2 | 1.413 |
| O2-C3 | 1.361 |
| C3:C4 | 1.397 |
| C4:C5 | 1.383 |
| C5:C6 | 1.400 |
| C6-C7 | 1.506 |
| C7-C8 | 1.534 |
| C8-N9 | 1.471 |
| C8-Si10 | 1.891 |
| Si10-C11 | 1.870 |
| Si10-C12 | 1.871 |
| Si10-C13 | 1.866 |
| C6:C14 | 1.388 |
| C14:C15 | 1.398 |
| C15:C3 | 1.390 |
| C1-H16 | 1.085 |
| C1-H17 | 1.091 |
| C1-H18 | 1.091 |
| C4-H19 | 1.081 |
| C5-H20 | 1.083 |
| C7-H21 | 1.092 |
| C7-H22 | 1.093 |
| C8-H23 | 1.102 |
| N9-H24 | 1.015 |
| N9-H25 | 1.012 |
| C11-H26 | 1.091 |
| C11-H27 | 1.091 |
| C11-H28 | 1.091 |
| C12-H29 | 1.091 |
| C12-H30 | 1.091 |
| C12-H31 | 1.091 |
| C13-H32 | 1.091 |
| C13-H33 | 1.090 |
| C13-H34 | 1.091 |
| C14-H35 | 1.083 |
| C15-H36 | 1.079 |

| angle | value (degrees) |
| --- | --- |
| C1-O2-C3 | 116.8 |
| O2-C3-C4 | 115.7 |
| O2-C3-C15 | 124.6 |
| C4-C3-C15 | 119.7 |
| C3-C4-C5 | 120.0 |
| C4-C5-C6 | 121.4 |
| C5-C6-C7 | 120.7 |
| C5-C6-C14 | 117.8 |
| C7-C6-C14 | 121.5 |
| C6-C7-C8 | 112.4 |
| C7-C8-N9 | 108.7 |
| C7-C8-Si10 | 111.7 |
| N9-C8-Si10 | 108.8 |
| C8-Si10-C11 | 109.1 |